**Vibrations of C/C=C(/OC(C)=O)C1CC1, C8H12O2 (computed, isolated molecules, harmonic)**

Frequencies (harmonic, cm-1): 43, 58, 76, 95, 138, 149, 188, 248, 282, 315, 351, 444, 554, 573, 619, 700, 733, 804, 834, 860, 915, 933, 950, 996, 1027, 1057, 1066, 1071, 1084, 1105, 1129, 1136, 1189, 1207, 1224, 1275, 1331, 1408, 1415, 1432, 1475, 1481, 1488, 1497, 1500, 1515, 1744, 1807, 3038, 3066, 3095, 3142, 3146, 3147, 3152, 3172, 3181, 3182, 3234, 3248
Zero-point energy: 116.3 kcal/mol
Entropy at 298.15 K (vibrations below 60 cm^-1 counted as 60): 440.3 J/(mol K)
Rotational constants (GHz): 1.958, 0.962, 0.757